# Computed vibrations (gas phase, harmonic)

## CC(=O)O[C@@H]1C(=O)NC(=O)[C@@H]1C(C)C, C9H13NO4

Vibrational wavenumbers, cm⁻¹: 44, 53, 59, 89, 94, 131, 154, 182, 219, 240, 262, 271, 306, 339, 377, 411, 462, 495, 564, 601, 628, 639, 664, 673, 741, 763, 820, 882, 918, 928, 940, 980, 990, 1024, 1071, 1074, 1116, 1150, 1157, 1203, 1218, 1248, 1278, 1286, 1321, 1351, 1368, 1372, 1379, 1396, 1413, 1416, 1431, 1480, 1487, 1497, 1503, 1517, 1521, 1806, 1807, 1853, 3033, 3040, 3048, 3066, 3072, 3104, 3108, 3115, 3119, 3130, 3141, 3186, 3621
Zero-point energy: 576.9 kJ/mol
Entropy at 298.15 K (vibrations below 60 cm^-1 counted as 60): 500.0 J/(mol K)
Rotational constants (GHz): 0.939, 0.593, 0.453

## COCC(C)(C)[C@@H]1CCN[C@@H]2[C@H]1CCCC[C@H]2Cl, C15H28ClNO

Vibrational wavenumbers, cm⁻¹: 36, 38, 62, 80, 109, 117, 141, 167, 173, 196, 209, 227, 230, 240, 263, 281, 290, 301, 306, 320, 349, 361, 380, 404, 440, 482, 487, 525, 560, 600, 610, 654, 734, 759, 779, 798, 827, 865, 874, 890, 931, 940, 951, 958, 967, 982, 992, 1001, 1022, 1027, 1034, 1062, 1074, 1091, 1118, 1136, 1141, 1161, 1163, 1178, 1184, 1195, 1219, 1224, 1231, 1240, 1246, 1258, 1271, 1286, 1292, 1302, 1308, 1324, 1342, 1344, 1354, 1373, 1376, 1384, 1393, 1398, 1400, 1404, 1410, 1413, 1416, 1422, 1429, 1480, 1483, 1490, 1492, 1494, 1498, 1499, 1501, 1505, 1510, 1512, 1514, 1516, 1517, 1529, 2961, 2967, 2991, 3004, 3013, 3025, 3026, 3028, 3031, 3034, 3035, 3042, 3046, 3046, 3061, 3067, 3067, 3076, 3081, 3085, 3090, 3098, 3099, 3104, 3113, 3122, 3136, 3530
Zero-point energy: 1100.9 kJ/mol
Entropy at 298.15 K (vibrations below 60 cm^-1 counted as 60): 581.8 J/(mol K)
Rotational constants (GHz): 0.516, 0.282, 0.248

## O/C=C\[C@@H](O)C(F)(F)F, C4H5F3O2

Vibrational wavenumbers, cm⁻¹: 33, 76, 182, 241, 268, 312, 352, 392, 462, 470, 542, 590, 654, 707, 743, 820, 870, 942, 980, 1059, 1159, 1178, 1221, 1251, 1278, 1330, 1388, 1400, 1448, 1469, 1725, 3037, 3206, 3228, 3725, 3837
Zero-point energy: 254.6 kJ/mol
Entropy at 298.15 K (vibrations below 60 cm^-1 counted as 60): 383.9 J/(mol K)
Rotational constants (GHz): 2.873, 1.141, 1.047

## C=C(CO/C=C\OC)c1ccc(C(F)(F)F)cc1, C13H13F3O2

Vibrational wavenumbers, cm⁻¹: 2, 32, 51, 65, 75, 91, 120, 131, 170, 181, 220, 233, 253, 289, 314, 352, 375, 402, 415, 440, 457, 514, 538, 563, 586, 610, 643, 656, 718, 754, 771, 777, 805, 819, 861, 867, 898, 907, 925, 941, 983, 998, 1017, 1036, 1055, 1089, 1113, 1127, 1134, 1173, 1176, 1185, 1205, 1209, 1246, 1301, 1316, 1330, 1343, 1352, 1359, 1406, 1426, 1437, 1445, 1479, 1497, 1499, 1512, 1557, 1616, 1665, 1687, 1732, 3017, 3063, 3086, 3116, 3148, 3155, 3156, 3194, 3196, 3211, 3216, 3220, 3250
Zero-point energy: 625.3 kJ/mol
Entropy at 298.15 K (vibrations below 60 cm^-1 counted as 60): 557.0 J/(mol K)
Rotational constants (GHz): 0.997, 0.184, 0.172